## Computed geometry (isolated molecules, Å, at the energy minimum)

32
C13H17NO
H 1.4873 -1.3919 -2.1278
H -2.7902 -0.5652 -3.7075
H 1.3950 -2.6926 1.1658
C -4.2455 1.1464 -2.1687
H 2.5774 -0.3601 4.8639
C -0.9070 -0.6016 -2.6824
C 2.4912 0.8543 3.0329
H 1.9577 0.2353 -1.6606
H -4.7523 1.2925 -1.2163
N 1.6034 -1.0448 -0.0853
H -0.2114 1.0791 0.1658
C -2.2252 -0.1928 -2.8626
H 2.5343 0.7380 0.3895
H -0.1299 -1.8471 0.8350
C 2.0250 -0.1114 0.8329
H -0.4591 -1.2908 -3.3878
C 2.7933 0.6154 4.4445
H 3.0661 1.6217 2.5242
H -4.8152 0.4262 -2.7529
C -0.1578 -0.1416 -1.6044
C -2.0815 1.1284 -0.8750
C -2.8315 0.6810 -1.9642
C 0.8273 -2.1608 0.4036
H -4.2663 2.0974 -2.7025
H 0.6288 -2.8402 -0.4225
H 1.3769 -0.9876 2.6571
C -0.7645 0.7271 -0.6957
C 1.2774 -0.5845 -1.4232
H -2.5365 1.7970 -0.1554
C 1.9085 -0.1811 2.1709
O 1.6431 1.3784 4.0769
H 3.5815 1.1759 4.9319

Structure: Cc1ccc(CN(C)/C=C/[C@@H]2CO2)cc1